## Reaction enthalpies from bond strengths, computed (isolated molecules, 298.15 K, bond dissociation enthalpies in kcal/mol, machine-learned potential, ±0.5 kcal/mol)

COc1ccc(NC(N)=O)cc1 + C -> COC + NC(=O)Nc1ccccc1
Broken: O-C in COc1ccc(NC(N)=O)cc1 102.0, C-H in C 104.7
Formed: O-C in COC 83.5, C-H in NC(=O)Nc1ccccc1 113.5
ΔH = 206.7 - 197.0 = 9.7 kcal/mol

CS(=O)(=O)C[SiH2]Br + Cl -> CS(=O)(=O)C(Cl)[SiH2]Br + [H][H]
Broken: C-H in CS(=O)(=O)C[SiH2]Br 100.4, Cl-H in Cl 103.0
Formed: C-Cl in CS(=O)(=O)C(Cl)[SiH2]Br 78.0, H-H in [H][H] 104.1
ΔH = 203.4 - 182.1 = 21.3 kcal/mol

C#CNC(N)C(=O)O + OO -> C#CO + NC(NO)C(=O)O
Broken: C-N in C#CNC(N)C(=O)O 118.2, O-O in OO 50.1
Formed: C-O in C#CO 122.4, N-O in NC(NO)C(=O)O 63.8
ΔH = 168.3 - 186.2 = -17.9 kcal/mol

CNCN(C)C + [H][H] -> C + CN(C)CN
Broken: C-N in CNCN(C)C 81.7, H-H in [H][H] 104.1
Formed: C-H in C 104.7, N-H in CN(C)CN 100.5
ΔH = 185.8 - 205.2 = -19.4 kcal/mol

O=C(O)C1CCCC(C(F)(F)F)C1 + [H][H] -> FC(F)F + O=C(O)C1CCCCC1
Broken: C-C in O=C(O)C1CCCC(C(F)(F)F)C1 100.5, H-H in [H][H] 104.1
Formed: C-H in FC(F)F 106.6, C-H in O=C(O)C1CCCCC1 99.1
ΔH = 204.6 - 205.7 = -1.1 kcal/mol